# Calculated geometry and vibrations of CC(=O)[C@H]1C(=O)NC(=O)[C@H]1C(F)(F)F, C7H6F3NO3 (gas phase, Å, at the energy minimum)

20
CC(=O)[C@H]1C(=O)NC(=O)[C@H]1C(F)(F)F C7H6F3NO3
H -0.83 -0.37 1.96
C 0.01 0.34 -1.32
H -1.54 -0.75 -0.25
C -0.48 -0.53 -0.15
O 0.18 -2.71 -1.04
C -0.11 0.01 1.24
H 2.06 -2.43 0.79
F -1.15 2.05 0.77
C -1.00 0.65 -2.39
H -0.54 1.25 -3.17
N 1.31 -1.76 0.72
C 1.22 -0.66 1.57
C -0.11 1.52 1.44
H -1.38 -0.28 -2.80
H -1.84 1.19 -1.95
F 0.99 2.13 1.02
C 0.33 -1.82 -0.24
F -0.28 1.81 2.73
O 1.16 0.70 -1.35
O 2.00 -0.37 2.43

Frequencies (harmonic, cm-1): 25, 38, 66, 130, 139, 155, 168, 176, 228, 296, 303, 348, 429, 481, 520, 541, 561, 574, 620, 639, 662, 715, 723, 776, 807, 900, 917, 968, 995, 1056, 1098, 1161, 1181, 1193, 1205, 1242, 1275, 1325, 1350, 1357, 1378, 1399, 1404, 1473, 1482, 1786, 1814, 1860, 3042, 3075, 3114, 3130, 3171, 3624
Zero-point energy: 84.5 kcal/mol
Entropy at 298.15 K (vibrations below 60 cm^-1 counted as 60): 470.4 J/(mol K)
Rotational constants (GHz): 0.954, 0.698, 0.495